Calculated reaction enthalpies from bond strengths (isolated molecules, 298.15 K, bond dissociation enthalpies in kJ/mol, machine-learned potential, ±2 kJ/mol)

CC(C)(C)c1cc(CO)[nH]n1 + hydrogen chloride, Cl → CC(C)(C)c1n[nH]c(CO)c1Cl + hydrogen, [H][H]; broken C-H in CC(C)(C)c1cc(CO)[nH]n1 501.6, Cl-H in hydrogen chloride, Cl 431.1; formed C-Cl in CC(C)(C)c1n[nH]c(CO)c1Cl 424.6, H-H in hydrogen, [H][H] 435.4; ΔH 932.7 - 860.0 = 72.7 kJ/mol

CC(C)(C)c1cc(CO)n[nH]1 + hydrogen bromide, Br → bromomethane, CBr + CC(C)c1cc(CO)n[nH]1; broken C-C in CC(C)(C)c1cc(CO)n[nH]1 318.6, Br-H in hydrogen bromide, Br 364.7; formed C-Br in bromomethane, CBr 293.5, C-H in CC(C)c1cc(CO)n[nH]1 358.6; ΔH 683.3 - 652.1 = 31.2 kJ/mol